**Electron affinities of radicals, calculated (isolated molecules, 298.15 K, from a machine-learned potential, ±0.5 kcal/mol)**

radical	anion	electron affinity (kcal/mol)
[CH2]C(=O)OCC(C)CSC	[CH2-]C(=O)OCC(C)CSC	45.6